**Bond dissociation enthalpies (calculated, isolated molecules, 298.15 K, machine-learned potential, ±0.4 kcal/mol)**

CC(C)(C)CC(N)=O

bond: radicals formed; bond dissociation enthalpy (kcal/mol)
- C-C: tert-butyl radical, C[C](C)C + [CH2]C(N)=O; 83.0
- C-C: methyl radical, [CH3] + C[C](C)CC(N)=O; 86.7
- C-C: [CH2]C(C)(C)C + N[C]=O; 87.1
- C-H: CC(C)(C)[CH]C(N)=O + hydrogen atom, [H]; 95.0
- C-N: CC(C)(C)C[C]=O + amino radical, [NH2]; 97.5
- C-H: [CH2]C(C)(C)CC(N)=O + hydrogen atom, [H]; 102.7
- N-H: CC(C)(C)CC([NH])=O + hydrogen atom, [H]; 111.7

CS(=O)(=O)CC(N)=O

- C-S: C[S](=O)=O + [CH2]C(N)=O; 69.1
- C-S: methyl radical, [CH3] + NC(=O)C[S](=O)=O; 74.2
- C-C: [CH2]S(C)(=O)=O + N[C]=O; 90.6
- C-H: CS(=O)(=O)[CH]C(N)=O + hydrogen atom, [H]; 100.1
- C-N: CS(=O)(=O)C[C]=O + amino radical, [NH2]; 103.4
- C-H: [CH2]S(=O)(=O)CC(N)=O + hydrogen atom, [H]; 104.9
- N-H: CS(=O)(=O)CC([NH])=O + hydrogen atom, [H]; 114.7

C[Si](C)(C)CC(N)=O

- C-C: [CH2][Si](C)(C)C + N[C]=O; 87.7
- C-Si: C[Si](C)C + [CH2]C(N)=O; 90.2
- C-Si: methyl radical, [CH3] + C[Si](C)CC(N)=O; 92.7
- C-H: C[Si](C)(C)[CH]C(N)=O + hydrogen atom, [H]; 96.2
- C-N: C[Si](C)(C)C[C]=O + amino radical, [NH2]; 97.5
- C-H: [CH2][Si](C)(C)CC(N)=O + hydrogen atom, [H]; 101.3
- N-H: C[Si](C)(C)CC([NH])=O + hydrogen atom, [H]; 110.9

NC(=O)CBr

- C-Br: [CH2]C(N)=O + bromine atom, [Br]; 66.2
- C-C: N[C]=O + [CH2]Br; 85.9
- C-H: NC(=O)[CH]Br + hydrogen atom, [H]; 94.2
- C-N: amino radical, [NH2] + O=[C]CBr; 99.3
- N-H: [NH]C(=O)CBr + hydrogen atom, [H]; 114.2

NC(=O)CC(F)F

- C-C: N[C]=O + [CH2]C(F)F; 88.6
- C-C: [CH2]C(N)=O + F[CH]F; 91.6
- C-H: NC(=O)[CH]C(F)F + hydrogen atom, [H]; 98.4
- C-N: amino radical, [NH2] + O=[C]CC(F)F; 100.5
- C-H: NC(=O)C[C](F)F + hydrogen atom, [H]; 101.9
- N-H: [NH]C(=O)CC(F)F + hydrogen atom, [H]; 113.1
- C-F: NC(=O)C[CH]F + fluorine atom, [F]; 120.6

NC(=O)CC1CO1

- C-C: N[C]=O + [CH2]C1CO1; 86.3
- C-C: [CH2]C(N)=O + [CH]1CO1; 94.2
- C-H: NC(=O)[CH]C1CO1 + hydrogen atom, [H]; 94.3
- C-N: amino radical, [NH2] + O=[C]CC1CO1; 100.9
- C-H: NC(=O)C[C]1CO1 + hydrogen atom, [H]; 102.7
- C-H: NC(=O)CC1[CH]O1 + hydrogen atom, [H]; 104.4
- N-H: [NH]C(=O)CC1CO1 + hydrogen atom, [H]; 114.3

NC(=O)C[N+](=O)[O-]

- C-N: [CH2]C(N)=O + O=[N+][O-]; 55.2
- C-C: N[C]=O + [CH2][N+](=O)[O-]; 84.9
- C-H: NC(=O)[CH][N+](=O)[O-] + hydrogen atom, [H]; 96.1
- C-N: amino radical, [NH2] + O=[C]C[N+](=O)[O-]; 101.9
- N-H: [NH]C(=O)C[N+](=O)[O-] + hydrogen atom, [H]; 115.1

NC(=O)Cc1cccs1

- C-C: N[C]=O + [CH2]c1cccs1; 72.9
- C-H: NC(=O)[CH]c1cccs1 + hydrogen atom, [H]; 85.2
- C-N: amino radical, [NH2] + O=[C]Cc1cccs1; 100.2
- C-C: [CH2]C(N)=O + [c]1cccs1; 104.9
- N-H: [NH]C(=O)Cc1cccs1 + hydrogen atom, [H]; 113.3
- C-H: NC(=O)Cc1[c]ccs1 + hydrogen atom, [H]; 115.5
- C-H: NC(=O)Cc1c[c]cs1 + hydrogen atom, [H]; 115.6
- C-H: NC(=O)Cc1cc[c]s1 + hydrogen atom, [H]; 117.8